**Computed geometry (isolated molecules, Å, at the energy minimum)**

46
C21H22N2O
H 1.541 -0.027 2.519
H -0.993 -5.986 2.151
H -0.030 1.432 -2.420
H -0.156 -3.751 2.772
H 2.556 -1.458 -1.067
C 1.438 2.840 -2.169
C -0.669 -1.373 1.577
C -1.228 -2.724 1.221
C -2.584 -4.140 -0.199
H -1.362 -0.586 1.282
C -0.367 4.603 -2.258
H -1.423 4.627 0.451
C 1.997 2.033 -0.988
C -1.073 2.990 1.813
N 0.617 1.973 -2.985
H 1.332 -1.985 1.086
H -1.853 3.283 2.501
C -0.830 3.750 0.672
C 0.682 4.003 -1.442
C 1.560 -1.613 -1.482
H 2.179 1.004 -1.289
H -3.269 -4.243 -1.029
H -0.527 -1.309 2.659
H -2.552 -6.241 0.243
O -0.435 -0.382 -1.074
H 1.382 -2.691 -1.500
C -2.111 -2.879 0.152
C -0.325 1.845 2.070
C 0.189 3.346 -0.173
H -0.537 1.263 2.957
C 0.680 -1.128 0.896
C 1.412 0.124 1.446
H 2.228 3.255 -2.794
N -1.197 5.060 -2.921
H 1.401 4.790 -1.193
H -2.421 -2.007 -0.407
H 2.946 2.456 -0.647
H 2.412 0.171 1.010
C 0.684 1.418 1.202
H 1.497 -1.216 -2.491
C -1.305 -5.119 1.585
C 0.945 2.204 0.082
C -0.833 -3.859 1.932
H 0.078 2.499 -3.660
C -2.181 -5.263 0.515
C 0.507 -0.988 -0.608

Structure: CC(=O)[C@H](Cc1ccccc1)Cc1cccc2c1C[C@@H](N)[C@H]2C#N

46
C21H22N2O
H 1.082 -0.952 2.399
C 3.481 -0.763 -1.847
C 3.199 -4.497 0.549
H -2.167 4.106 -1.045
H 1.313 1.235 1.579
C 2.504 -2.226 -0.244
C -2.395 2.494 0.347
H 1.227 -4.781 2.721
C -4.181 3.356 -1.040
H 0.432 -3.527 3.373
N 4.043 -5.284 0.629
H -1.977 0.497 -1.947
H 2.599 -2.811 2.444
H -4.523 4.058 -1.788
C 1.863 -1.150 0.368
H -0.473 3.425 0.517
H -0.468 -0.378 -2.189
C -5.063 2.426 -0.503
H 3.825 -2.894 -1.806
H -6.092 2.400 -0.831
N 0.760 -3.911 2.496
C 2.132 -3.503 0.476
H 1.267 -3.972 -0.004
O 0.302 2.589 -1.943
C -2.855 3.388 -0.618
H 0.005 -1.781 1.271
C 2.019 0.144 -0.125
C 1.054 -1.630 1.546
C -0.226 1.605 -1.471
H -0.861 2.313 1.831
C 1.687 -2.990 1.862
C 1.289 1.306 0.489
H 2.973 1.311 -1.646
C -4.614 1.530 0.462
H -5.296 0.807 0.889
C -0.946 2.471 0.753
C -0.951 0.594 -2.309
H 1.769 2.243 0.206
H -2.946 0.868 1.636
H -0.655 0.400 0.250
H 4.117 -0.592 -2.705
C 2.839 0.315 -1.244
C 3.319 -2.054 -1.350
C -3.290 1.566 0.882
H -0.945 0.890 -3.354
C -0.174 1.358 0.034

Structure: CC(=O)[C@H](Cc1ccccc1)Cc1cccc2c1C[C@@H](N)[C@@H]2C#N

33
C11H13N5O3S
C 2.478 -0.652 -0.495
N -2.402 0.458 0.901
C 0.746 0.345 -1.085
H -2.599 3.443 -1.962
O 4.202 -2.285 -1.506
H -0.554 0.571 -2.727
O -0.474 2.864 -0.741
C -1.582 -0.472 -1.165
N 2.638 0.542 0.047
H 1.284 2.117 -0.100
H -1.206 -1.419 -1.545
H 4.500 -0.978 1.556
N 1.339 -0.834 -1.200
H -2.706 1.873 -2.808
H -0.533 -2.150 3.064
C -1.823 -0.426 3.056
H -0.382 -2.215 0.575
H 5.327 -0.566 0.151
H -3.070 1.282 2.660
N 1.511 1.166 -0.350
C -0.980 -1.467 1.078
C -2.471 0.487 2.234
O 2.993 -2.923 0.573
C -0.614 0.638 -1.636
C -1.671 -0.511 0.335
H -3.229 2.010 -1.125
C -1.135 2.039 -1.339
C -2.506 2.367 -1.858
S 3.642 -1.955 -0.243
H -1.914 -0.349 4.129
H -2.571 -0.294 -1.585
N 4.821 -1.284 0.649
C -1.060 -1.422 2.463

Structure: CC(=O)[C@H](Cc1ccccn1)c1nc(S(N)(=O)=O)n[nH]1